## Vibrations, calculated (isolated molecules, harmonic)

### CCCCCCC1CC1, C9H18

Harmonic vibrations (cm^-1): 43, 54, 73, 108, 124, 180, 207, 245, 271, 366, 385, 414, 505, 732, 757, 782, 787, 824, 840, 897, 904, 932, 939, 986, 1014, 1040, 1053, 1072, 1079, 1097, 1107, 1138, 1154, 1191, 1202, 1227, 1241, 1268, 1293, 1299, 1333, 1333, 1340, 1380, 1392, 1413, 1417, 1431, 1473, 1486, 1490, 1495, 1503, 1506, 1508, 1517, 1519, 3008, 3012, 3015, 3019, 3025, 3034, 3041, 3048, 3056, 3071, 3075, 3107, 3114, 3139, 3144, 3150, 3225, 3238
Zero-point energy: 158.5 kcal/mol
Entropy at 298.15 K (vibrations below 60 cm^-1 counted as 60): 437.0 J/(mol K)
Rotational constants (GHz): 3.722, 0.528, 0.496

### CCCCCCCC, C8H18

Harmonic vibrations (cm^-1): 51, 63, 74, 118, 124, 185, 208, 247, 250, 292, 385, 415, 499, 730, 741, 772, 802, 887, 895, 930, 931, 979, 1025, 1061, 1074, 1086, 1099, 1110, 1168, 1200, 1241, 1260, 1290, 1294, 1322, 1333, 1335, 1341, 1379, 1381, 1413, 1413, 1417, 1418, 1488, 1490, 1495, 1495, 1506, 1506, 1508, 1508, 1517, 1518, 3008, 3010, 3015, 3015, 3025, 3026, 3033, 3033, 3041, 3046, 3054, 3058, 3075, 3077, 3106, 3106, 3113, 3113
Zero-point energy: 154.7 kcal/mol
Entropy at 298.15 K (vibrations below 60 cm^-1 counted as 60): 426.2 J/(mol K)
Rotational constants (GHz): 4.580, 0.619, 0.570

### CCCCCCNC(C)=O, C8H17NO

Harmonic vibrations (cm^-1): 35, 43, 55, 68, 102, 116, 150, 207, 241, 262, 320, 391, 399, 430, 435, 521, 610, 638, 734, 772, 840, 850, 897, 916, 960, 997, 1016, 1059, 1067, 1067, 1090, 1129, 1154, 1162, 1235, 1252, 1286, 1306, 1308, 1337, 1348, 1374, 1395, 1401, 1410, 1416, 1419, 1479, 1485, 1489, 1492, 1494, 1496, 1504, 1508, 1516, 1564, 1744, 3010, 3017, 3020, 3026, 3032, 3056, 3056, 3057, 3060, 3068, 3088, 3106, 3113, 3133, 3136, 3153, 3658
Zero-point energy: 154.1 kcal/mol
Entropy at 298.15 K (vibrations below 60 cm^-1 counted as 60): 469.9 J/(mol K)
Rotational constants (GHz): 1.729, 0.727, 0.579

### CCCCCCOC(C)=O, C8H16O2

Harmonic vibrations (cm^-1): 33, 42, 45, 60, 108, 128, 135, 182, 207, 247, 268, 336, 406, 427, 516, 608, 647, 735, 755, 824, 902, 910, 913, 966, 997, 1038, 1049, 1073, 1079, 1090, 1107, 1157, 1185, 1239, 1259, 1288, 1292, 1310, 1336, 1340, 1351, 1398, 1406, 1416, 1421, 1429, 1481, 1483, 1488, 1492, 1498, 1508, 1510, 1518, 1519, 1799, 3008, 3018, 3027, 3033, 3034, 3041, 3056, 3062, 3066, 3071, 3088, 3108, 3111, 3114, 3141, 3182
Zero-point energy: 146.0 kcal/mol
Entropy at 298.15 K (vibrations below 60 cm^-1 counted as 60): 473.1 J/(mol K)
Rotational constants (GHz): 3.428, 0.398, 0.372

### CCCCCCS, C6H14S

Harmonic vibrations (cm^-1): 56, 74, 85, 138, 148, 205, 234, 248, 268, 413, 457, 717, 735, 750, 780, 846, 910, 920, 1006, 1032, 1050, 1076, 1090, 1131, 1152, 1226, 1242, 1280, 1296, 1322, 1335, 1341, 1350, 1394, 1413, 1418, 1480, 1490, 1492, 1500, 1508, 1510, 1518, 2702, 3010, 3015, 3026, 3029, 3034, 3038, 3052, 3056, 3069, 3079, 3108, 3111, 3115
Zero-point energy: 118.8 kcal/mol
Entropy at 298.15 K (vibrations below 60 cm^-1 counted as 60): 411.5 J/(mol K)
Rotational constants (GHz): 11.442, 0.529, 0.516

### CCCCCCS(C)(=O)=O, C7H16O2S

Harmonic vibrations (cm^-1): 39, 46, 67, 92, 126, 154, 160, 201, 216, 248, 283, 306, 368, 407, 438, 507, 538, 737, 749, 750, 781, 796, 884, 911, 963, 977, 998, 1032, 1048, 1076, 1091, 1097, 1144, 1184, 1223, 1239, 1274, 1295, 1321, 1337, 1342, 1352, 1357, 1378, 1400, 1416, 1420, 1457, 1464, 1465, 1492, 1494, 1504, 1508, 1514, 1520, 3012, 3018, 3028, 3036, 3042, 3049, 3054, 3058, 3062, 3074, 3099, 3109, 3116, 3123, 3168, 3175
Zero-point energy: 143.5 kcal/mol
Entropy at 298.15 K (vibrations below 60 cm^-1 counted as 60): 471.6 J/(mol K)
Rotational constants (GHz): 3.631, 0.338, 0.334